**Calculated bonds broken and formed (gas phase, 298.15 K, bond dissociation enthalpies in kJ/mol, ±1.8 kJ/mol)**

C1=CCC1 + OO (hydrogen peroxide) → OC1=CCC1 + O (water); broken C-H in C1=CCC1 466.6, O-O in OO (hydrogen peroxide) 209.5; formed C-O in OC1=CCC1 475.0, H-O in O (water) 496.4; ΔH 676.1 - 971.4 = -295.3 kJ/mol